Computed effects of one substituent (isolated molecules):

Length of the C-S bond

substituent: molecule, length of the C-S bond (Å)
isopropyl: CC(C)CS(=O)(=O)NCCc1ccccc1, 1.772
bromo: O=S(=O)(CBr)NCCc1ccccc1, 1.779
mercapto: O=S(=O)(CS)NCCc1ccccc1, 1.780
carbamoyl: NC(=O)CS(=O)(=O)NCCc1ccccc1, 1.786
hydroxy: O=S(=O)(CO)NCCc1ccccc1, 1.787

Length of the C:O bond

substituent: molecule, length of the C:O bond (Å)
acetoxy: CC(=O)Oc1cc(S(C)(=O)=O)no1, 1.338
acetamido: CC(=O)Nc1cc(S(C)(=O)=O)no1, 1.344
methylthio: CSc1cc(S(C)(=O)=O)no1, 1.347
aminomethyl: CS(=O)(=O)c1cc(CN)on1, 1.350
phenyl: CS(=O)(=O)c1cc(-c2ccccc2)on1, 1.351

Length of the N:N bond

substituent: molecule, length of the N:N bond (Å)
acetamido: C=Cc1ccc(NC(C)=O)nn1, 1.326
cyclopropyl: C=Cc1ccc(C2CC2)nn1, 1.329
ethyl: C=Cc1ccc(CC)nn1, 1.331
hydroxymethyl: C=Cc1ccc(CO)nn1, 1.335
fluoro: C=Cc1ccc(F)nn1, 1.338